# Calculated electron affinities of radicals (gas phase, 298.15 K, ±0.6 kcal/mol)

{"radical": "[C]#CCC(OC)N1CCCC1Cl", "anion": "[C-]#CCC(OC)N1CCCC1Cl", "electron_affinity_kcal_per_mol": 75.8}
{"radical": "[O]S(=O)(=O)Oc1cccc(CS)c1", "anion": "O=S(=O)([O-])Oc1cccc(CS)c1", "electron_affinity_kcal_per_mol": 119.6}